Geometry, calculated (gas phase, Å, at the energy minimum)

45
C15H24N4O2
C 0.9276 -0.8913 5.3641
H -0.8607 -2.4517 0.7907
C -1.4242 -0.6764 -0.3132
H 0.6317 -0.0284 5.9559
C 0.8106 -1.3032 -1.4602
H 2.3059 -1.6096 -2.7821
C -2.9330 3.9276 -1.9961
H 2.2687 -0.0902 -0.4694
C -0.9900 -1.3810 0.9745
C -2.4702 2.9926 -2.9142
H -2.1544 -1.3220 -0.8042
C -0.3437 -0.2992 -1.3386
O 2.9857 -1.9894 -0.8327
C 0.1612 1.1447 -1.1890
N 1.4142 -1.1329 -2.7824
N 0.5511 -1.6864 -3.7808
H 1.4183 -2.5754 1.0433
H -1.8056 -1.2853 1.6950
H -2.9031 2.9409 -3.9056
N -1.4950 2.1193 -2.6593
C 1.9164 -1.1236 -0.4253
C -1.3269 3.0533 -0.4626
H -0.2957 -1.9137 3.3674
C 0.2906 -0.8535 1.6128
O 1.7730 0.4433 3.5688
C -0.9273 2.1481 -1.4462
H 0.9531 1.2945 -1.9254
H 0.8131 -2.6439 -3.9865
H 0.3442 0.2322 1.5325
C 1.5413 -1.4892 1.0046
N 0.2630 -1.1463 3.0397
H 0.5828 1.3345 -0.2014
H 0.6679 -1.1436 -4.6239
H 0.4083 -2.3229 -1.3534
H 3.7229 -1.8513 -0.2349
H 2.3884 -1.2287 1.6433
C 1.0370 -0.4656 3.9206
H -3.7284 4.6073 -2.2636
H -1.9659 0.2335 -0.0447
H 0.2146 -1.6978 5.5212
H -0.8249 -0.3290 -2.3165
C -2.3437 3.9565 -0.7403
H 1.9103 -1.2074 5.7066
H -2.6681 4.6663 0.0077
H -0.8411 3.0446 0.5036

Structure: CC(=O)N[C@@H]1CC[C@@H](Cc2ccccn2)[C@@H](NN)[C@H](O)C1

45
C15H24N4O2
C 0.6397 -2.2696 1.0012
N -2.1995 0.1329 -2.6369
C -0.2876 3.1035 -0.7193
N 0.8955 -3.1151 2.1595
H 1.8047 -0.7428 1.8926
H -1.7784 2.0531 0.3220
H -0.7729 -1.4289 -2.4836
H 1.8312 5.7300 -0.9886
C 0.3900 5.1053 -2.4573
C 0.8665 -0.7967 1.3414
C 2.2512 -4.3055 3.7877
H -0.1863 0.7770 -1.5357
H 1.2031 3.9094 0.5957
C 1.0562 5.0212 -1.2440
H 2.8295 -3.7989 4.5565
C -0.5925 4.1616 -2.7326
H -1.8413 1.0588 -2.8603
O 3.1447 -2.9510 2.0333
C -0.3506 0.6008 -0.4730
C -1.2835 -1.8118 -0.6868
C 0.7094 4.0069 -0.3608
C -0.7012 1.9639 0.1647
H 1.3718 -2.5449 0.2414
C -1.5666 -0.3361 -0.3847
H -0.7726 -3.6611 0.2223
H -2.2592 -2.2438 -0.9358
H 0.1176 -3.5114 2.6542
H -0.2316 2.0517 1.1460
H 1.2830 -4.5911 4.1935
C -0.7573 -2.6048 0.4986
H -1.4719 -2.4738 1.3191
H 1.6239 0.9163 0.2746
C 0.9716 0.0608 0.0819
O -0.3980 -1.9782 -1.7811
H -1.1340 4.1950 -3.6695
H -3.0116 -0.0351 -3.2140
N -2.6539 0.1085 -1.2706
H -2.9288 1.0485 -1.0067
H 0.0752 -0.4410 2.0108
H -1.9908 -0.2864 0.6237
H 0.6215 5.8762 -3.1768
H 2.7964 -5.2008 3.4976
C 2.1522 -3.3969 2.5854
H 1.4644 -0.5328 -0.6879
N -0.9293 3.1773 -1.8976

Structure: CC(=O)N[C@@H]1CC[C@H](Cc2ccccn2)[C@@H](NN)[C@@H](O)C1